Effects of one substituent (calculated, isolated molecules, 298.15 K, machine-learned potential, ±0.5 kcal/mol)

Bond dissociation enthalpy

substituent: molecule; product; bond dissociation enthalpy (kcal/mol)
- 4-nitrophenyl: COCCC(Br)c1ccc([N+](=O)[O-])cc1; COCC[C](Br)c1ccc([N+](=O)[O-])cc1 + [H]; 87.2
- mercapto: COCCC(S)Br; COCC[C](S)Br + [H]; 93.9
- chloro: COCCC(Cl)Br; COCC[C](Cl)Br + [H]; 96.7
- phenoxy: COCCC(Br)Oc1ccccc1; COCC[C](Br)Oc1ccccc1 + [H]; 97.2
- isopropyl: COCCC(Br)C(C)C; COCC[C](Br)C(C)C + [H]; 98.2
- dimethylamino: COCCC(Br)N(C)C; COCC[C](Br)N(C)C + [H]; 98.4
- H: COCCCBr; COCC[CH]Br + [H]; 99.5

Hydrogenation of the C=C bond with [H][H]

substituent: molecule; product; reaction enthalpy (kcal/mol)
- 4-nitrophenyl: O=[N+]([O-])c1ccc(C2C=C2)cc1; O=[N+]([O-])c1ccc(C2CC2)cc1; -56.0
- carboxy: O=C(O)C1C=C1; O=C(O)C1CC1; -54.6
- methoxymethyl: COCC1C=C1; COCC1CC1; -54.5
- propargyl: C#CCC1C=C1; C#CCC1CC1; -54.3
- benzyl: C1=CC1Cc1ccccc1; c1ccc(CC2CC2)cc1; -54.3
- acetamido: CC(=O)NC1C=C1; CC(=O)NC1CC1; -51.7
- chloro: ClC1C=C1; ClC1CC1; -49.5
- fluoro: FC1C=C1; FC1CC1; -46.5

Proton affinity

substituent: molecule; product; proton affinity (kcal/mol)
- fluoro: FC1CO1; FC1C[OH+]1; 173.5
- carboxy: O=C(O)C1CO1; O=C(O)C1C[OH+]1; 185.6
- 4-pyridyl: c1cc(C2CO2)ccn1; c1cc(C2C[OH+]2)ccn1; 187.1
- methyl: CC1CO1; CC1C[OH+]1; 190.2
- isopropenyl: C=C(C)C1CO1; C=C(C)C1C[OH+]1; 192.6
- propynyl: CC#CC1CO1; CC#CC1C[OH+]1; 192.6
- propargyl: C#CCC1CO1; C#CCC1C[OH+]1; 193.9
- dimethylphosphino: CP(C)C1CO1; CP(C)C1C[OH+]1; 194.3